# Electron affinities of radicals, computed (gas phase, 298.15 K, ±1.9 kJ/mol)

| radical | anion | electron affinity (kJ/mol) |
| --- | --- | --- |
| N#C[CH]OCCN | N#C[CH-]OCCN | 127.5 |
| N#CCOCC[NH] | N#CCOCC[NH-] | 137.1 |
| [C]#Cn1nnc(S)n1 | [C-]#Cn1nnc(S)n1 | 382.6 |
| C#Cn1nnc([S])n1 | C#Cn1nnc([S-])n1 | 303.3 |